Enthalpies of isomers of C10H16N4S (computed, isolated molecules, 298.15 K, from a machine-learned potential, ±0.2 kcal/mol)

isomer	enthalpy above the lowest of these (kcal/mol)
c1n[nH]c(CN2CC[C@H]3CCCS[C@H]32)n1	0.8
c1n[nH]c(CN2CC[C@H]3CCCS[C@@H]32)n1	0.0